Enthalpies of homolysis, calculated (isolated molecules, 298.15 K, machine-learned potential, ±0.5 kcal/mol)

COC(=O)Cc1ccco1:

bond	radicals formed	enthalpy of homolysis (kcal/mol)
C-C	CO[C]=O + [CH2]c1ccco1	76.6
C-H	COC(=O)[CH]c1ccco1 + [H]	78.9
C-O	[CH3] + [O]C(=O)Cc1ccco1	87.4
C-H	[CH2]OC(=O)Cc1ccco1 + [H]	99.5
C-O	C[O] + O=[C]Cc1ccco1	100.3
C-C	[CH2]C(=O)OC + [c]1ccco1	106.6
C-H	COC(=O)Cc1cc[c]o1 + [H]	119.8
C-H	COC(=O)Cc1[c]cco1 + [H]	119.9
C-H	COC(=O)Cc1c[c]co1 + [H]	119.9

FCSCBr:

bond	radicals formed	enthalpy of homolysis (kcal/mol)
C-Br	[CH2]SCF + [Br]	63.6
C-S	FC[S] + [CH2]Br	72.7
C-S	[CH2]F + [S]CBr	76.6
C-H	FCS[CH]Br + [H]	94.9
C-H	F[CH]SCBr + [H]	97.2
C-F	[F] + [CH2]SCBr	105.5

COc1cccc(C=CCCl)c1:

bond	radicals formed	enthalpy of homolysis (kcal/mol)
C-Cl	[CH2]C=Cc1cccc(OC)c1 + [Cl]	65.2
C-O	[CH3] + [O]c1cccc(C=CCCl)c1	65.5
C-H	COc1cccc(C=C[CH]Cl)c1 + [H]	80.0
C-H	[CH2]Oc1cccc(C=CCCl)c1 + [H]	97.8
C-C	[CH]=Cc1cccc(OC)c1 + [CH2]Cl	99.4
C-O	C[O] + ClCC=Cc1c[c]ccc1	102.1
C-H	COc1cccc([C]=CCCl)c1 + [H]	104.3
C-H	COc1cccc(C=[C]CCl)c1 + [H]	108.6
C-H	COc1[c]c(C=CCCl)ccc1 + [H]	112.2
C-H	COc1c[c]cc(C=CCCl)c1 + [H]	112.6
C-H	COc1[c]ccc(C=CCCl)c1 + [H]	113.1
C-H	COc1cc[c]c(C=CCCl)c1 + [H]	113.3
C-C	COc1c[c]ccc1 + [CH]=CCCl	117.2

CC(=O)CCPc1ccc(C)cc1:

bond	radicals formed	enthalpy of homolysis (kcal/mol)
C-P	[CH2]CC(C)=O + Cc1ccc([PH])cc1	68.3
P-H	CC(=O)CC[P]c1ccc(C)cc1 + [H]	78.0
C-C	[CH2]C(C)=O + [CH2]Pc1ccc(C)cc1	80.5
C-C	C[C]=O + [CH2]CPc1ccc(C)cc1	82.5
C-C	[CH3] + Cc1ccc(PCC[C]=O)cc1	84.7
C-P	CC(=O)CC[PH] + Cc1cc[c]cc1	86.3
C-H	CC(=O)[CH]CPc1ccc(C)cc1 + [H]	88.9
C-H	[CH2]c1ccc(PCCC(C)=O)cc1 + [H]	89.1
C-H	CC(=O)C[CH]Pc1ccc(C)cc1 + [H]	96.3
C-H	[CH2]C(=O)CCPc1ccc(C)cc1 + [H]	96.4
C-C	CC(=O)CCPc1cc[c]cc1 + [CH3]	103.5
C-H	CC(=O)CCPc1[c]cc(C)cc1 + [H]	112.0
C-H	CC(=O)CCPc1c[c]c(C)cc1 + [H]	112.1